## Computed vibrations (isolated molecules, harmonic)

### C=C/C=C(\CC#N)C(=O)SC, C8H9NOS

Frequencies (harmonic, cm-1): 18, 32, 74, 110, 116, 137, 155, 194, 218, 286, 318, 353, 383, 403, 432, 533, 575, 664, 699, 741, 767, 890, 925, 949, 956, 978, 985, 990, 1007, 1015, 1156, 1230, 1272, 1321, 1335, 1358, 1387, 1462, 1467, 1476, 1479, 1639, 1688, 1696, 2297, 3067, 3069, 3126, 3152, 3159, 3167, 3171, 3183, 3251
Zero-point energy: 95.1 kcal/mol
Entropy at 298.15 K (vibrations below 60 cm^-1 counted as 60): 467.6 J/(mol K)
Rotational constants (GHz): 1.301, 0.613, 0.449

### C=C/C=C(/CC#N)C(=O)c1ccc(C#N)cc1, C14H10N2O

Frequencies (harmonic, cm-1): 24, 42, 57, 69, 89, 105, 132, 150, 184, 211, 232, 247, 280, 335, 358, 377, 402, 410, 432, 490, 544, 549, 569, 623, 652, 671, 710, 722, 778, 799, 862, 868, 901, 919, 951, 978, 982, 989, 1002, 1009, 1024, 1039, 1125, 1128, 1195, 1210, 1218, 1234, 1286, 1315, 1326, 1334, 1339, 1403, 1434, 1462, 1471, 1540, 1606, 1638, 1655, 1691, 1706, 2282, 2302, 3057, 3098, 3146, 3151, 3191, 3201, 3205, 3216, 3218, 3250
Zero-point energy: 126.4 kcal/mol
Entropy at 298.15 K (vibrations below 60 cm^-1 counted as 60): 532.8 J/(mol K)
Rotational constants (GHz): 0.941, 0.239, 0.215